## Isomers, computed (gas phase, 298.15 K)

### C10H11FN2O2 (±1 kJ/mol)

{"isomer": "Nc1ccc(/C=N/OC(=O)CCF)cc1", "delta_h_relative_to_the_lowest_isomer_listed_kj_per_mol": 0}
{"isomer": "Nc1ccc(/C=N\\OC(=O)CCF)cc1", "delta_h_relative_to_the_lowest_isomer_listed_kj_per_mol": 5}

### C16H20N2S (±3 kJ/mol)

{"isomer": "C=C(/N=N/[C@@H]1Cc2ccccc2CS1)C1CCCC1", "delta_h_relative_to_the_lowest_isomer_listed_kj_per_mol": 0}
{"isomer": "C#Cc1ccnc(N(C)[C@@H]2CC[C@@H]3CSCC[C@H]32)c1", "delta_h_relative_to_the_lowest_isomer_listed_kj_per_mol": 5}

### C3H8BNO4S (±0.8 kJ/mol)

{"isomer": "CS(=O)(=O)[C@@H]1C[N@]1B(O)O", "delta_h_relative_to_the_lowest_isomer_listed_kj_per_mol": 0}
{"isomer": "CS(=O)(=O)[C@@H]1C[N@@]1B(O)O", "delta_h_relative_to_the_lowest_isomer_listed_kj_per_mol": 6}

### C11H11F3S (±3 kJ/mol)

{"isomer": "CSc1cccc(/C=C/CC(F)(F)F)c1", "delta_h_relative_to_the_lowest_isomer_listed_kj_per_mol": 0}
{"isomer": "CSC/C=C/c1cccc(C(F)(F)F)c1", "delta_h_relative_to_the_lowest_isomer_listed_kj_per_mol": 11}
{"isomer": "CSc1cc(C2CC2)cc(C(F)(F)F)c1", "delta_h_relative_to_the_lowest_isomer_listed_kj_per_mol": 44}

### C11H19NO4S (±1.1 kJ/mol)

{"isomer": "CS(=O)(=O)[C@@H]1CCCC[C@@H]2CO[C@H](C(N)=O)[C@H]21", "delta_h_relative_to_the_lowest_isomer_listed_kj_per_mol": 0}
{"isomer": "CS(=O)(=O)[C@@H]1CCCC[C@@H]2CO[C@@H](C(N)=O)[C@@H]21", "delta_h_relative_to_the_lowest_isomer_listed_kj_per_mol": 4}
{"isomer": "CS(=O)(=O)[C@@H]1CCCC[C@H]2CO[C@@H](C(N)=O)[C@@H]21", "delta_h_relative_to_the_lowest_isomer_listed_kj_per_mol": 5}
{"isomer": "CS(=O)(=O)[C@@H]1CCCC[C@@H]2CO[C@H](C(N)=O)[C@@H]21", "delta_h_relative_to_the_lowest_isomer_listed_kj_per_mol": 20}

### C8H10F3N (±0.9 kJ/mol)

{"isomer": "C#C[C@@H]1CCC[C@@H](C(F)(F)F)N1", "delta_h_relative_to_the_lowest_isomer_listed_kj_per_mol": 0}
{"isomer": "C#C[C@@H]1CCC[C@H](C(F)(F)F)N1", "delta_h_relative_to_the_lowest_isomer_listed_kj_per_mol": 4}

### C13H15FO2 (±3 kJ/mol)

{"isomer": "C=C(CF)CO/C=C\\c1ccc(OC)cc1", "delta_h_relative_to_the_lowest_isomer_listed_kj_per_mol": 0}
{"isomer": "C#CCCC(OC)(OC)c1ccc(F)cc1", "delta_h_relative_to_the_lowest_isomer_listed_kj_per_mol": 38}

### C15H15NOS (±3 kJ/mol)

{"isomer": "Nc1ccc(CSC(=O)Cc2ccccc2)cc1", "delta_h_relative_to_the_lowest_isomer_listed_kj_per_mol": 0}
{"isomer": "C=C[C@@H](S/C=C/c1ccc(N)cc1)c1ccco1", "delta_h_relative_to_the_lowest_isomer_listed_kj_per_mol": 202}